## Reaction enthalpies from bond strengths (computed, gas phase, 298.15 K, bond dissociation enthalpies in kJ/mol, from a machine-learned potential, ±2 kJ/mol)

NC(=O)c1ccco1 (2-carbamoylfuran) + N (ammonia) → NC(=O)c1ccc(N)o1 + [H][H] (hydrogen): ΔH 47 kJ/mol
  broken: C-H in NC(=O)c1ccco1 (2-carbamoylfuran) 501, N-H in N (ammonia) 449
  formed: C-N in NC(=O)c1ccc(N)o1 468, H-H in [H][H] (hydrogen) 435

CC(C)(C)CNC(=O)CS + CCl (chloromethane) → CC(=O)NCC(C)(C)C + SCCl: ΔH 7 kJ/mol
  broken: C-C in CC(C)(C)CNC(=O)CS 343, C-Cl in CCl (chloromethane) 350
  formed: C-C in CC(=O)NCC(C)(C)C 368, C-Cl in SCCl 318